**Vibrations (computed, isolated molecules, harmonic)**

Fc1ccc(Br)nc1, C5H3BrFN:

Vibrational wavenumbers, cm⁻¹: 107, 227, 296, 337, 415, 427, 510, 611, 632, 736, 843, 845, 932, 976, 1035, 1118, 1131, 1257, 1275, 1293, 1399, 1494, 1623, 1633, 3202, 3216, 3231
Zero-point energy: 1.909 eV
Entropy at 298.15 K (vibrations below 60 cm^-1 counted as 60): 347.6 J/(mol K)
Rotational constants (GHz): 5.878, 0.642, 0.579

Fc1ccc(C2CC2)cn1, C8H8FN:

Vibrational wavenumbers, cm⁻¹: 53, 114, 173, 252, 342, 413, 451, 460, 506, 554, 648, 712, 760, 796, 828, 844, 865, 921, 928, 951, 983, 1038, 1055, 1075, 1079, 1132, 1139, 1202, 1207, 1250, 1290, 1296, 1333, 1394, 1442, 1478, 1514, 1537, 1632, 1651, 3147, 3150, 3171, 3172, 3187, 3227, 3233, 3247
Zero-point energy: 3.895 eV
Entropy at 298.15 K (vibrations below 60 cm^-1 counted as 60): 374.4 J/(mol K)
Rotational constants (GHz): 4.177, 0.758, 0.675